Calculated conformers (gas phase, atoms numbered as in the SMILES, hydrogens last, from a machine-learned potential, ±0.1 kcal/mol)

C[Si](C)(COCc1cccc2ccncc12)c1nccs1:

conformer  shape                                                                                           energy above the lowest (kcal/mol)
1          C1-Si2-C4-O5 41°; Si2-C4-O5-C6 142°; C4-O5-C6-C7 -75°; O5-C6-C7-C8 115°; C1-Si2-C17-N18 -179°   0.00
2          C1-Si2-C4-O5 -53°; Si2-C4-O5-C6 -163°; C4-O5-C6-C7 68°; O5-C6-C7-C8 -119°; C1-Si2-C17-N18 -1°   0.69
3          C1-Si2-C4-O5 -55°; Si2-C4-O5-C6 -164°; C4-O5-C6-C7 176°; O5-C6-C7-C8 114°; C1-Si2-C17-N18 170°  0.95
4          C1-Si2-C4-O5 -67°; Si2-C4-O5-C6 167°; C4-O5-C6-C7 -67°; O5-C6-C7-C8 120°; C1-Si2-C17-N18 -179°  1.25
5          C1-Si2-C4-O5 173°; Si2-C4-O5-C6 174°; C4-O5-C6-C7 -67°; O5-C6-C7-C8 121°; C1-Si2-C17-N18 36°    1.36

C[Si](C)(CS(=O)(=O)NB(O)O)c1ncon1:

conformer  shape                                                                                                                           energy above the lowest (kcal/mol)
1          C1-Si2-C4-S5 179°; Si2-C4-S5-O6 54°; C4-S5-N8-B9 -91°; S5-N8-B9-O10 -9°; N8-B9-O10-H26 -6°; hydrogen bond O10-H···O7 1.92 Å     0.00
2          C1-Si2-C4-S5 -38°; Si2-C4-S5-O6 -54°; C4-S5-N8-B9 -99°; S5-N8-B9-O10 176°; N8-B9-O10-H26 178°; hydrogen bond O11-H···O7 1.91 Å  1.05
3          C1-Si2-C4-S5 72°; Si2-C4-S5-O6 -63°; C4-S5-N8-B9 -67°; S5-N8-B9-O10 12°; N8-B9-O10-H26 -177°                                    6.83
4          C1-Si2-C4-S5 -176°; Si2-C4-S5-O6 177°; C4-S5-N8-B9 62°; S5-N8-B9-O10 -176°; N8-B9-O10-H26 176°                                  7.36

C[Si](C)(CS(=O)(=O)NC(=O)O)c1nnns1:

conformer  shape                                                                                                                                                         energy above the lowest (kcal/mol)
1          C1-Si2-C4-S5 -45°; Si2-C4-S5-O6 84°; C4-S5-N8-C9 63°; S5-N8-C9-O10 -9°; N8-C9-O11-H26 178°                                                                    0.00
2          C1-Si2-C4-S5 166°; Si2-C4-S5-O6 35°; C4-S5-N8-C9 -58°; S5-N8-C9-O10 5°; N8-C9-O11-H26 -175°                                                                   0.05
3          C1-Si2-C4-S5 166°; Si2-C4-S5-O6 57°; C4-S5-N8-C9 63°; S5-N8-C9-O10 -9°; N8-C9-O11-H26 179°                                                                    0.26
4          C1-Si2-C4-S5 34°; Si2-C4-S5-O6 168°; C4-S5-N8-C9 63°; S5-N8-C9-O10 -17°; N8-C9-O11-H26 172°                                                                   0.28
5          C1-Si2-C4-S5 64°; Si2-C4-S5-O6 -28°; C4-S5-N8-C9 79°; S5-N8-C9-O10 -155°; N8-C9-O11-H26 1°; hydrogen bond N8-H···N13 1.98 Å; hydrogen bond O11-H···O7 1.78 Å  0.52

C[Si](C)(CS(=O)(=O)c1ccccc1)c1cc(F)c(S(N)(=O)=O)nn1:

conformer  shape                                                                                                energy above the lowest (kcal/mol)
1          C1-Si2-C4-S5 167°; Si2-C4-S5-O6 170°; C4-S5-C8-C9 -114°; C1-Si2-C14-C15 -125°; C16-C18-S19-N20 172°  0.00
2          C1-Si2-C4-S5 -53°; Si2-C4-S5-O6 49°; C4-S5-C8-C9 98°; C1-Si2-C14-C15 167°; C16-C18-S19-N20 170°      1.29
3          C1-Si2-C4-S5 36°; Si2-C4-S5-O6 51°; C4-S5-C8-C9 91°; C1-Si2-C14-C15 -33°; C16-C18-S19-N20 175°       2.28
4          C1-Si2-C4-S5 -42°; Si2-C4-S5-O6 58°; C4-S5-C8-C9 115°; C1-Si2-C14-C15 2°; C16-C18-S19-N20 -58°       2.69
5          C1-Si2-C4-S5 42°; Si2-C4-S5-O6 169°; C4-S5-C8-C9 66°; C1-Si2-C14-C15 2°; C16-C18-S19-N20 -57°        3.88